Calculated bond strengths (gas phase, 298.15 K, from a machine-learned potential, ±0.5 kcal/mol)

**C=CC(=O)CC(N)=O**

bond	radicals formed	bond dissociation enthalpy (kcal/mol)
C-C	C=C[C]=O + [CH2]C(N)=O	81.0
C-C	[CH2]C(=O)C=C + N[C]=O	82.5
C-H	C=CC(=O)[CH]C(N)=O + hydrogen atom ([H])	91.3
C-C	vinyl radical ([CH]=C) + NC(=O)C[C]=O	96.6
C-N	C=CC(=O)C[C]=O + amino radical ([NH2])	101.3
C-H	C=[C]C(=O)CC(N)=O + hydrogen atom ([H])	107.9
C-H	[CH]=CC(=O)CC(N)=O + hydrogen atom ([H])	110.7
N-H	C=CC(=O)CC([NH])=O + hydrogen atom ([H])	114.0

**C=CC(=O)CC1CCC1**

bond	radicals formed	bond dissociation enthalpy (kcal/mol)
C-C	C=C[C]=O + [CH2]C1CCC1	83.0
C-C	[CH2]C(=O)C=C + [CH]1CCC1	85.3
C-H	C=CC(=O)[CH]C1CCC1 + hydrogen atom ([H])	90.5
C-C	vinyl radical ([CH]=C) + O=[C]CC1CCC1	95.1
C-H	C=CC(=O)C[C]1CCC1 + hydrogen atom ([H])	98.1
C-H	C=CC(=O)CC1C[CH]C1 + hydrogen atom ([H])	100.2
C-H	C=CC(=O)CC1[CH]CC1 + hydrogen atom ([H])	100.5
C-H	C=[C]C(=O)CC1CCC1 + hydrogen atom ([H])	108.7
C-H	[CH]=CC(=O)CC1CCC1 + hydrogen atom ([H])	110.5

**C=CC(=O)CCC(=O)O**

bond	radicals formed	bond dissociation enthalpy (kcal/mol)
C-C	[CH2]C(=O)C=C + [CH2]C(=O)O	82.0
C-C	C=C[C]=O + [CH2]CC(=O)O	84.8
C-H	C=CC(=O)[CH]CC(=O)O + hydrogen atom ([H])	92.9
C-C	[CH2]CC(=O)C=C + O=[C]O	94.1
C-H	C=CC(=O)C[CH]C(=O)O + hydrogen atom ([H])	95.3
C-C	vinyl radical ([CH]=C) + O=[C]CCC(=O)O	96.5
C-H	C=[C]C(=O)CCC(=O)O + hydrogen atom ([H])	108.3
C-O	C=CC(=O)CC[C]=O + hydroxyl radical ([OH])	110.2
O-H	C=CC(=O)CCC([O])=O + hydrogen atom ([H])	110.3
C-H	[CH]=CC(=O)CCC(=O)O + hydrogen atom ([H])	111.0